## Deprotonation enthalpies (computed, isolated molecules, 298.15 K, machine-learned potential, ±0.02 eV)

### O=C(O)CCCC(O)Cl

ion formed	atom	deprotonation enthalpy (eV)
O=C([O-])CCCC(O)Cl	O	14.136
O=C(O)[CH-]CCC(O)Cl	C	15.207

### O=CC(Cl)CCOc1ccccc1

ion formed	atom	deprotonation enthalpy (eV)
O=C[C-](Cl)CCOc1ccccc1	C	14.999

### O=CC(Cl)CCc1ccc([N+](=O)[O-])cc1

ion formed	atom	deprotonation enthalpy (eV)
O=C[C-](Cl)CCc1ccc([N+](=O)[O-])cc1	C	14.892

### O=[N+]([O-])C(Cl)CCOC(F)(F)F

ion formed	atom	deprotonation enthalpy (eV)
O=[N+]([O-])[C-](Cl)CCOC(F)(F)F	C	14.701

### O=[N+]([O-])C(Cl)CCOc1ccccc1

ion formed	atom	deprotonation enthalpy (eV)
O=[N+]([O-])[C-](Cl)CCOc1ccccc1	C	14.746

### O=[N+]([O-])C(Cl)CCc1ccc(C(F)(F)F)cc1

ion formed	atom	deprotonation enthalpy (eV)
O=[N+]([O-])[C-](Cl)CCc1ccc(C(F)(F)F)cc1	C	14.753

### O=[N+]([O-])CCC(Cl)Oc1ccccc1

ion formed	atom	deprotonation enthalpy (eV)
O=[N+]([O-])[CH-]CC(Cl)Oc1ccccc1	C	14.928

### OB(O)C(Cl)CCC(F)(F)F

ion formed	atom	deprotonation enthalpy (eV)
[O-]B(O)C(Cl)CCC(F)(F)F	O	14.896

### OCC(Cl)CCCl

ion formed	atom	deprotonation enthalpy (eV)
[O-]CC(Cl)CCCl	O	15.603

### OCC(Cl)CCS

ion formed	atom	deprotonation enthalpy (eV)
OCC(Cl)CC[S-]	S	14.734
[O-]CC(Cl)CCS	O	15.724